**Vibrations, computed (isolated molecules, harmonic)**

CC(C)C/C=C\C(=O)CF, C8H13FO:

Vibrational wavenumbers, cm⁻¹: 28, 54, 54, 76, 148, 195, 234, 235, 281, 333, 348, 407, 421, 463, 511, 606, 656, 745, 846, 856, 903, 932, 969, 980, 1018, 1027, 1029, 1093, 1150, 1154, 1199, 1209, 1252, 1269, 1289, 1314, 1367, 1376, 1389, 1407, 1421, 1455, 1483, 1487, 1496, 1501, 1510, 1517, 1660, 1738, 3024, 3026, 3030, 3052, 3071, 3096, 3102, 3108, 3110, 3115, 3130, 3150, 3208
Zero-point energy: 123.4 kcal/mol
Entropy at 298.15 K (vibrations below 60 cm^-1 counted as 60): 447.0 J/(mol K)
Rotational constants (GHz): 2.945, 0.585, 0.528

CC(C)C/C=C\C(=O)CN, C8H15NO:

Vibrational wavenumbers, cm⁻¹: 27, 48, 58, 72, 148, 174, 204, 225, 251, 264, 328, 341, 378, 411, 453, 493, 579, 720, 738, 847, 859, 916, 923, 935, 943, 962, 979, 1017, 1027, 1081, 1148, 1158, 1167, 1179, 1201, 1252, 1291, 1309, 1370, 1374, 1381, 1394, 1407, 1423, 1456, 1464, 1484, 1494, 1499, 1510, 1516, 1676, 1679, 1752, 3008, 3028, 3029, 3030, 3034, 3071, 3102, 3109, 3112, 3113, 3119, 3135, 3159, 3505, 3579
Zero-point energy: 138.8 kcal/mol
Entropy at 298.15 K (vibrations below 60 cm^-1 counted as 60): 458.9 J/(mol K)
Rotational constants (GHz): 2.870, 0.590, 0.546

CC(C)C/C=C/C(=O)CN(C)C, C10H19NO:

Vibrational wavenumbers, cm⁻¹: 19, 33, 51, 78, 88, 114, 149, 213, 228, 254, 257, 261, 274, 300, 357, 380, 387, 411, 420, 465, 497, 609, 666, 805, 844, 884, 893, 929, 938, 962, 979, 994, 1020, 1058, 1072, 1076, 1122, 1138, 1150, 1174, 1201, 1206, 1209, 1256, 1293, 1299, 1313, 1324, 1348, 1372, 1379, 1389, 1407, 1423, 1446, 1466, 1481, 1484, 1492, 1494, 1500, 1504, 1506, 1510, 1515, 1518, 1682, 1750, 2947, 2952, 2969, 3015, 3019, 3026, 3029, 3051, 3066, 3076, 3078, 3098, 3103, 3111, 3116, 3122, 3126, 3143, 3187
Zero-point energy: 173.8 kcal/mol
Entropy at 298.15 K (vibrations below 60 cm^-1 counted as 60): 507.6 J/(mol K)
Rotational constants (GHz): 1.597, 0.377, 0.342

CC(C)C/C=C/C(=O)CO, C8H14O2:

Vibrational wavenumbers, cm⁻¹: 30, 52, 72, 92, 149, 174, 226, 256, 268, 277, 326, 385, 409, 435, 442, 492, 557, 728, 790, 856, 889, 929, 938, 965, 979, 1005, 1024, 1045, 1103, 1147, 1155, 1187, 1202, 1251, 1256, 1292, 1310, 1330, 1356, 1372, 1388, 1408, 1424, 1462, 1481, 1493, 1494, 1501, 1511, 1516, 1691, 1751, 3003, 3017, 3021, 3027, 3030, 3033, 3068, 3099, 3105, 3114, 3118, 3147, 3160, 3710
Zero-point energy: 130.8 kcal/mol
Entropy at 298.15 K (vibrations below 60 cm^-1 counted as 60): 451.4 J/(mol K)
Rotational constants (GHz): 3.979, 0.437, 0.431

CC(C)C/C=C\C(=O)CO, C8H14O2:

Vibrational wavenumbers, cm⁻¹: 29, 44, 58, 114, 168, 202, 226, 255, 264, 337, 353, 382, 408, 443, 466, 502, 585, 738, 744, 849, 881, 921, 936, 959, 980, 1012, 1023, 1029, 1094, 1148, 1156, 1173, 1201, 1251, 1256, 1290, 1307, 1315, 1371, 1381, 1408, 1424, 1449, 1466, 1487, 1493, 1494, 1500, 1510, 1516, 1679, 1745, 3002, 3010, 3029, 3033, 3034, 3034, 3104, 3111, 3112, 3114, 3124, 3140, 3165, 3705
Zero-point energy: 131.1 kcal/mol
Entropy at 298.15 K (vibrations below 60 cm^-1 counted as 60): 445.9 J/(mol K)
Rotational constants (GHz): 2.872, 0.594, 0.550

CC(C)C/C=C/C(=O)CS, C8H14OS:

Vibrational wavenumbers, cm⁻¹: 29, 41, 59, 83, 138, 183, 195, 226, 238, 261, 279, 311, 389, 412, 438, 523, 539, 649, 730, 806, 830, 832, 890, 910, 935, 964, 981, 1004, 1016, 1064, 1138, 1151, 1178, 1202, 1242, 1250, 1293, 1308, 1329, 1340, 1372, 1383, 1408, 1425, 1474, 1482, 1494, 1501, 1511, 1516, 1693, 1727, 2705, 3014, 3020, 3027, 3030, 3070, 3089, 3099, 3104, 3113, 3118, 3148, 3156, 3172
Zero-point energy: 127.6 kcal/mol
Entropy at 298.15 K (vibrations below 60 cm^-1 counted as 60): 466.2 J/(mol K)
Rotational constants (GHz): 1.826, 0.506, 0.444